Acidities (computed, gas phase, 298.15 K, machine-learned potential, ±0.02 eV)

CCNS(=O)(=O)CC(C)(C)C:

ion formed,atom,deprotonation enthalpy (eV)
CC[N-]S(=O)(=O)CC(C)(C)C,N,15.006
CCNS(=O)(=O)[CH-]C(C)(C)C,C,15.913

CCNS(=O)(=O)CC1CC1:

ion formed,atom,deprotonation enthalpy (eV)
CC[N-]S(=O)(=O)CC1CC1,N,15.068
CCNS(=O)(=O)[CH-]C1CC1,C,15.934

CCNS(=O)(=O)CC=O:

ion formed,atom,deprotonation enthalpy (eV)
CCNS(=O)(=O)[CH-]C=O,C,14.547
CC[N-]S(=O)(=O)CC=O,N,14.681

CCNS(=O)(=O)CCc1ccccc1:

ion formed,atom,deprotonation enthalpy (eV)
CC[N-]S(=O)(=O)CCc1ccccc1,N,15.059
CCNS(=O)(=O)[CH-]Cc1ccccc1,C,15.895

CCNS(=O)(=O)CCl:

ion formed,atom,deprotonation enthalpy (eV)
CC[N-]S(=O)(=O)CCl,N,14.779
CCNS(=O)(=O)[CH-]Cl,C,15.530

CCNS(=O)(=O)CN(C)C:

ion formed,atom,deprotonation enthalpy (eV)
CC[N-]S(=O)(=O)CN(C)C,N,15.024
CCNS(=O)(=O)[CH-]N(C)C,C,16.001

CCNS(=O)(=O)CNC(C)=O:

ion formed,atom,deprotonation enthalpy (eV)
CCNS(=O)(=O)C[N-]C(C)=O,N,14.755
CC[N-]S(=O)(=O)CNC(C)=O,N,14.794
[CH2-]C(=O)NCS(=O)(=O)NCC,C,15.523
CCNS(=O)(=O)[CH-]NC(C)=O,C,15.711

CCNS(=O)(=O)CS(C)(=O)=O:

ion formed,atom,deprotonation enthalpy (eV)
CC[N-]S(=O)(=O)CS(C)(=O)=O,N,14.571
CCNS(=O)(=O)[CH-]S(C)(=O)=O,C,14.602
[CH2-]S(=O)(=O)CS(=O)(=O)NCC,C,15.305